Computed acidities of C=CC1SC1(OC)OCCc1cc(S(=O)(=O)C[N+](=O)[O-])ccn1 (isolated molecules, 298.15 K, from a machine-learned potential, ±3 kJ/mol)

| ion formed | atom | deprotonation enthalpy (kJ/mol) |
| --- | --- | --- |
| C=CC1SC1(OC)OCCc1cc(S(=O)(=O)[CH-][N+](=O)[O-])ccn1 | C | 1360 |